Geometry and vibrations (computed, isolated molecules, Å, at the energy minimum):

C=CO[C@@H](/C=C\C(C)=O)[N+](=O)[O-], C7H9NO4:

21
C7H9NO4
H -0.84 -1.71 -1.41
N -1.84 0.01 0.62
C -0.45 -0.65 0.45
C 0.44 -0.11 -1.84
H 0.25 0.06 0.86
H 2.11 2.90 -2.16
H 0.61 2.40 -3.00
O -1.84 1.22 0.53
C -0.38 -1.87 2.44
O 1.66 1.26 -0.32
H -0.35 -0.96 4.30
H 2.12 1.56 -3.34
H -0.47 0.22 2.88
H 0.44 -0.34 -2.90
C -0.40 -0.80 3.24
C -0.28 -0.87 -1.02
O -0.44 -1.88 1.07
C 1.54 2.06 -2.55
H -0.33 -2.88 2.81
C 1.25 1.09 -1.44
O -2.80 -0.71 0.79

Vibrational wavenumbers, cm⁻¹: 19, 34, 43, 84, 128, 131, 151, 169, 218, 276, 324, 374, 386, 460, 489, 583, 619, 663, 699, 708, 735, 816, 839, 866, 904, 967, 983, 985, 1011, 1044, 1097, 1136, 1208, 1233, 1256, 1309, 1359, 1366, 1384, 1396, 1444, 1455, 1473, 1483, 1630, 1686, 1695, 1763, 3043, 3112, 3162, 3169, 3171, 3178, 3188, 3233, 3272
Zero-point energy: 416.3 kJ/mol
Entropy at 298.15 K (vibrations below 60 cm^-1 counted as 60): 470.3 J/(mol K)
Rotational constants (GHz): 1.576, 0.587, 0.544

CC(C)(C)C1CCN(Cl)CC1, C9H18ClN:

29
C9H18ClN
C 0.58 -0.92 1.02
C 1.67 -0.61 -1.78
C -1.13 1.17 2.01
H 1.92 -1.56 -1.30
H -0.39 1.96 2.20
H 2.42 0.13 -1.48
Cl -0.85 0.40 4.49
H -2.10 1.53 2.33
H 0.11 0.89 -3.32
H 1.59 -1.28 0.81
H -1.76 -0.93 -1.58
H -0.66 -1.45 -2.85
H 1.28 0.30 2.67
C 0.26 -0.13 -1.42
C 0.54 -0.49 2.48
C 0.21 0.23 0.09
C -0.74 -1.23 -1.79
H 0.77 -1.33 3.13
N -0.81 -0.03 2.79
H -0.54 -2.16 -1.24
C -0.04 1.11 -2.26
H 0.95 1.02 0.23
H -1.07 1.44 -2.14
H 0.62 1.93 -1.99
H -1.93 0.06 0.38
C -1.14 0.80 0.54
H 1.75 -0.76 -2.86
H -1.40 1.69 -0.03
H -0.11 -1.75 0.88

Vibrational wavenumbers, cm⁻¹: 31, 69, 168, 215, 223, 245, 245, 270, 276, 299, 320, 348, 381, 420, 432, 443, 486, 488, 547, 710, 780, 816, 846, 908, 946, 947, 954, 957, 964, 1007, 1030, 1048, 1051, 1073, 1130, 1139, 1165, 1193, 1230, 1264, 1283, 1284, 1295, 1313, 1335, 1346, 1370, 1389, 1399, 1402, 1405, 1409, 1431, 1478, 1489, 1491, 1493, 1497, 1502, 1515, 1517, 1518, 1528, 2971, 2972, 2979, 3025, 3028, 3035, 3047, 3051, 3097, 3098, 3099, 3102, 3105, 3106, 3108, 3115, 3117, 3119
Zero-point energy: 687.4 kJ/mol
Entropy at 298.15 K (vibrations below 60 cm^-1 counted as 60): 444.2 J/(mol K)
Rotational constants (GHz): 2.331, 0.454, 0.423

COCC(=O)N(C)CC(C)=O, C7H13NO3:

24
C7H13NO3
H 1.32 2.98 0.69
C 1.63 2.07 0.19
H -1.58 -0.29 3.00
H 0.10 -2.35 -2.38
H -0.48 1.68 1.59
O 1.11 -0.84 1.41
H -0.60 -1.78 3.05
N 0.46 1.31 -0.21
C -1.05 -1.03 2.40
C 0.13 -2.06 -1.33
H 2.20 2.31 -0.70
H -0.75 -0.25 -2.89
H 2.24 1.47 0.87
C -0.00 -0.39 1.54
C -0.43 0.89 0.84
O 1.10 1.25 -2.39
H -1.45 0.75 0.46
C 0.33 0.91 -1.50
H -1.79 0.55 -1.69
O -0.93 -1.16 -1.04
H -1.78 -1.51 1.75
C -0.86 0.01 -1.84
H -0.01 -2.93 -0.70
H 1.10 -1.61 -1.11

Vibrational wavenumbers, cm⁻¹: 53, 61, 90, 100, 116, 135, 140, 164, 182, 261, 294, 310, 386, 407, 428, 461, 483, 558, 616, 738, 782, 817, 867, 949, 982, 1008, 1042, 1074, 1132, 1157, 1173, 1189, 1210, 1223, 1267, 1313, 1318, 1377, 1382, 1400, 1436, 1466, 1476, 1480, 1485, 1489, 1501, 1503, 1509, 1512, 1535, 1727, 1790, 3018, 3028, 3040, 3043, 3046, 3089, 3103, 3107, 3114, 3118, 3151, 3164, 3176
Zero-point energy: 530.9 kJ/mol
Entropy at 298.15 K (vibrations below 60 cm^-1 counted as 60): 470.4 J/(mol K)
Rotational constants (GHz): 1.393, 1.021, 0.738